Calculated deprotonation enthalpies (gas phase, 298.15 K, from a machine-learned potential, ±0.6 kcal/mol)

COC(=O)C1CCC([N+](=O)[O-])C1:

ion formed	atom	deprotonation enthalpy (kcal/mol)
COC(=O)C1CC[C-]([N+](=O)[O-])C1	C	352.8
COC(=O)[C-]1CCC([N+](=O)[O-])C1	C	361.2

COC1CCC(NC(C)=O)C1:

ion formed	atom	deprotonation enthalpy (kcal/mol)
COC1CCC([N-]C(C)=O)C1	N	358.1
[CH2-]C(=O)NC1CCC(OC)C1	C	376.7

CS(=O)(=O)C1CCC(C(F)(F)F)C1:

ion formed	atom	deprotonation enthalpy (kcal/mol)
[CH2-]S(=O)(=O)C1CCC(C(F)(F)F)C1	C	359.2
CS(=O)(=O)[C-]1CCC(C(F)(F)F)C1	C	363.9

CS(=O)(=O)C1CCC(C(N)=O)C1:

ion formed	atom	deprotonation enthalpy (kcal/mol)
CS(=O)(=O)C1CCC(C([NH-])=O)C1	N	351.1
[CH2-]S(=O)(=O)C1CCC(C(N)=O)C1	C	355.6
CS(=O)(=O)C1CC[C-](C(N)=O)C1	C	361.5
CS(=O)(=O)[C-]1CCC(C(N)=O)C1	C	361.5

CS(=O)(=O)C1CCC(Cc2ccccc2)C1:

ion formed	atom	deprotonation enthalpy (kcal/mol)
[CH2-]S(=O)(=O)C1CCC(Cc2ccccc2)C1	C	365.0
CS(=O)(=O)[C-]1CCC(Cc2ccccc2)C1	C	370.0

CS(=O)(=O)C1CCC(S(C)(=O)=O)C1:

ion formed	atom	deprotonation enthalpy (kcal/mol)
[CH2-]S(=O)(=O)C1CCC(S(C)(=O)=O)C1	C	355.5
CS(=O)(=O)[C-]1CCC(S(C)(=O)=O)C1	C	358.4